Bonds broken and formed (calculated, isolated molecules, 298.15 K, bond dissociation enthalpies in kcal/mol, machine-learned potential, ±0.4 kcal/mol)

C=CC[SiH2]OCSC + [H][H] (hydrogen) → C=CC[SiH2]OC + CS (methanethiol); broken C-S in C=CC[SiH2]OCSC 72.0, H-H in [H][H] (hydrogen) 104.1; formed C-H in C=CC[SiH2]OC 96.6, S-H in CS (methanethiol) 86.1; ΔH 176.1 - 182.7 = -6.6 kcal/mol

FC1CCCC1 (fluorocyclopentane) + Cl (hydrogen chloride) → ClC1CCCC1 (chlorocyclopentane) + F (hydrogen fluoride); broken C-F in FC1CCCC1 (fluorocyclopentane) 112.7, Cl-H in Cl (hydrogen chloride) 103.0; formed C-Cl in ClC1CCCC1 (chlorocyclopentane) 83.4, F-H in F (hydrogen fluoride) 136.3; ΔH 215.7 - 219.7 = -4.0 kcal/mol